## Calculated vibrations of CC[C@H](C)CBr, C5H11Br (gas phase, harmonic)

Frequencies (harmonic, cm-1): 63, 142, 174, 220, 244, 286, 365, 444, 479, 634, 774, 809, 876, 944, 980, 1032, 1060, 1089, 1104, 1205, 1228, 1267, 1304, 1327, 1372, 1398, 1416, 1418, 1481, 1493, 1505, 1507, 1510, 1521, 2990, 3035, 3037, 3040, 3077, 3101, 3109, 3113, 3118, 3121, 3166
Zero-point energy: 398 kJ/mol
Entropy at 298.15 K (vibrations below 60 cm^-1 counted as 60): 371.1 J/(mol K)
Rotational constants (GHz): 3.081, 1.403, 1.120